Tautomers, computed (gas phase, 298.15 K, ±0.3 to 0.6 kcal/mol)

{"tautomer_a": "CC(C)(C)c1cc(C(=O)O)[nH]n1", "tautomer_b": "CC(C)(C)c1cc(C(=O)O)n[nH]1", "delta_h_a_to_b_kcal_per_mol": 1.1, "delta_g_a_to_b_kcal_per_mol": 1.1, "b_at_equilibrium": 13}
{"tautomer_a": "CC(C)(C)C1=CC(C(=O)O)N=N1", "tautomer_b": "CC(C)(C)c1cc(C(=O)O)n[nH]1", "delta_h_a_to_b_kcal_per_mol": -29.6, "delta_g_a_to_b_kcal_per_mol": -29.3, "b_at_equilibrium": ">99"}
{"tautomer_a": "CC(C)(C)C1=CC(=C(O)O)N=N1", "tautomer_b": "CC(C)(C)c1cc(C(=O)O)n[nH]1", "delta_h_a_to_b_kcal_per_mol": -30.4, "delta_g_a_to_b_kcal_per_mol": -30.5, "b_at_equilibrium": ">99"}
{"tautomer_a": "CCOC=C(O)O", "tautomer_b": "CCOCC(=O)O", "delta_h_a_to_b_kcal_per_mol": -23.9, "delta_g_a_to_b_kcal_per_mol": -23.3, "b_at_equilibrium": ">99"}
{"tautomer_a": "COC(O)=CC1CO1", "tautomer_b": "COC(=O)CC1CO1", "delta_h_a_to_b_kcal_per_mol": -21.8, "delta_g_a_to_b_kcal_per_mol": -22.4, "b_at_equilibrium": ">99"}
{"tautomer_a": "O=c1[nH]nn[nH]1", "tautomer_b": "Oc1nn[nH]n1", "delta_h_a_to_b_kcal_per_mol": 7.3, "delta_g_a_to_b_kcal_per_mol": 7.0, "b_at_equilibrium": "<1"}
{"tautomer_a": "O=c1nn[nH][nH]1", "tautomer_b": "Oc1nn[nH]n1", "delta_h_a_to_b_kcal_per_mol": -15.2, "delta_g_a_to_b_kcal_per_mol": -15.1, "b_at_equilibrium": ">99"}
{"tautomer_a": "Oc1nnn[nH]1", "tautomer_b": "Oc1nn[nH]n1", "delta_h_a_to_b_kcal_per_mol": -1.3, "delta_g_a_to_b_kcal_per_mol": -1.2, "b_at_equilibrium": 88}
{"tautomer_a": "C=CC(C#CC)OC(=C)O", "tautomer_b": "C=CC(C#CC)OC(C)=O", "delta_h_a_to_b_kcal_per_mol": -25.8, "delta_g_a_to_b_kcal_per_mol": -26.5, "b_at_equilibrium": ">99"}
{"tautomer_a": "CC(O)=CN=C(O)c1cccc(Cl)c1", "tautomer_b": "CC(=O)CNC(=O)c1cccc(Cl)c1", "delta_h_a_to_b_kcal_per_mol": -17.1, "delta_g_a_to_b_kcal_per_mol": -18.2, "b_at_equilibrium": ">99"}
{"tautomer_a": "C=C(O)CNC(=O)c1cccc(Cl)c1", "tautomer_b": "CC(=O)CNC(=O)c1cccc(Cl)c1", "delta_h_a_to_b_kcal_per_mol": -10.8, "delta_g_a_to_b_kcal_per_mol": -12.4, "b_at_equilibrium": ">99"}
{"tautomer_a": "CC(O)=CNC(=O)c1cccc(Cl)c1", "tautomer_b": "CC(=O)CNC(=O)c1cccc(Cl)c1", "delta_h_a_to_b_kcal_per_mol": -7.4, "delta_g_a_to_b_kcal_per_mol": -9.1, "b_at_equilibrium": ">99"}
{"tautomer_a": "CC(=O)CN=C(O)c1cccc(Cl)c1", "tautomer_b": "CC(=O)CNC(=O)c1cccc(Cl)c1", "delta_h_a_to_b_kcal_per_mol": -12.9, "delta_g_a_to_b_kcal_per_mol": -14.3, "b_at_equilibrium": ">99"}
{"tautomer_a": "COC(O)=C1CC(OC)CC=C1O", "tautomer_b": "COC(=O)C1CC(OC)CCC1=O", "delta_h_a_to_b_kcal_per_mol": -29.1, "delta_g_a_to_b_kcal_per_mol": -28.2, "b_at_equilibrium": ">99"}
{"tautomer_a": "COC(=O)C1=C(O)CCC(OC)C1", "tautomer_b": "COC(=O)C1CC(OC)CCC1=O", "delta_h_a_to_b_kcal_per_mol": 1.9, "delta_g_a_to_b_kcal_per_mol": 2.1, "b_at_equilibrium": 3}
{"tautomer_a": "COC(=O)C1CC(OC)CC=C1O", "tautomer_b": "COC(=O)C1CC(OC)CCC1=O", "delta_h_a_to_b_kcal_per_mol": -9.7, "delta_g_a_to_b_kcal_per_mol": -9.2, "b_at_equilibrium": ">99"}
{"tautomer_a": "COCN=C(O)CN", "tautomer_b": "COCNC(=O)CN", "delta_h_a_to_b_kcal_per_mol": -14.2, "delta_g_a_to_b_kcal_per_mol": -14.4, "b_at_equilibrium": ">99"}
{"tautomer_a": "COCNC(O)=CN", "tautomer_b": "COCNC(=O)CN", "delta_h_a_to_b_kcal_per_mol": -21.8, "delta_g_a_to_b_kcal_per_mol": -21.9, "b_at_equilibrium": ">99"}
{"tautomer_a": "COCNC(O)C=N", "tautomer_b": "COCNC(=O)CN", "delta_h_a_to_b_kcal_per_mol": -22.5, "delta_g_a_to_b_kcal_per_mol": -22.9, "b_at_equilibrium": ">99"}